Calculated conformers of O=C(O)c1ccnc(CO[C@@]2(F)CNC[C@@H]2/C=N\O)n1 (gas phase, atoms numbered as in the SMILES, hydrogens last, ±0.1 kcal/mol):

conformer  shape                                                                                                                                                            energy above the lowest (kcal/mol)
1          O1-C2-O3-H21 179°; O1-C2-C4-C5 -6°; N7-C8-C9-O10 -69°; C8-C9-O10-C11 -71°; C9-O10-C11-F12 69°; hydrogen bond O3-H···N18 2.26 Å; hydrogen bond O3-H···N20 2.10 Å  0.00
2          O1-C2-O3-H21 -177°; O1-C2-C4-C5 5°; N7-C8-C9-O10 57°; C8-C9-O10-C11 96°; C9-O10-C11-F12 66°; hydrogen bond O3-H···N20 2.06 Å                                     0.32
3          O1-C2-O3-H21 180°; O1-C2-C4-C5 0°; N7-C8-C9-O10 156°; C8-C9-O10-C11 174°; C9-O10-C11-F12 64°; hydrogen bond O3-H···N20 1.98 Å                                    2.34
4          O1-C2-O3-H21 179°; O1-C2-C4-C5 0°; N7-C8-C9-O10 -179°; C8-C9-O10-C11 174°; C9-O10-C11-F12 -65°; hydrogen bond O3-H···N20 1.99 Å                                  2.53
5          O1-C2-O3-H21 0°; O1-C2-C4-C5 -5°; N7-C8-C9-O10 11°; C8-C9-O10-C11 94°; C9-O10-C11-F12 67°                                                                        4.24